Calculated enthalpies of isomers (isolated molecules, 298.15 K)

**C5H9BO3S (±0.8 kJ/mol)**

isomer	relative enthalpy (kJ/mol)
CS[C@H](C=O)/C=C\B(O)O	2
CS[C@H](C=O)/C=C/B(O)O	0

**C5H6N6O2S2 (±3 kJ/mol)**

isomer	relative enthalpy (kJ/mol)
Cn1nnnc1NS(=O)(=O)c1cncs1	129
NNc1nc(S(N)(=O)=O)c2scnc2n1	0

**C6H13NSi (±0.8 kJ/mol)**

isomer	relative enthalpy (kJ/mol)
N[C@H]1CCC=C[C@@H]1[SiH3]	5
N[C@H]1CCC=C[C@H]1[SiH3]	0

**C10H18O (±0.9 kJ/mol)**

isomer	relative enthalpy (kJ/mol)
C=CC[C@@H]1CC[C@H](OC)CC1	0
C=CC[C@@H]1CC[C@@H](OC)CC1	0

**C11H13N3O6S2 (±1.3 kJ/mol)**

isomer	relative enthalpy (kJ/mol)
C[C@H](c1cc(/C(=C/C(N)=O)S(N)(=O)=O)c(/C=C/O)s1)[N+](=O)[O-]	18
C[C@H](c1cc(/C(=C\C(N)=O)S(N)(=O)=O)c(/C=C/O)s1)[N+](=O)[O-]	14
C[C@H](c1cc(/C(=C/C(N)=O)S(N)(=O)=O)c(/C=C\O)s1)[N+](=O)[O-]	5
C[C@H](c1cc(/C(=C\C(N)=O)S(N)(=O)=O)c(/C=C\O)s1)[N+](=O)[O-]	0

**C16H15NO (±1.2 kJ/mol)**

isomer	relative enthalpy (kJ/mol)
CC(=O)C/C=C\c1cccc(-c2ccncc2)c1	4
CC(=O)C/C=C/c1cccc(-c2ccncc2)c1	0

**C9H11N3OS (±3 kJ/mol)**

isomer	relative enthalpy (kJ/mol)
c1ncnc(SC[C@H]2CC[C@H]3O[C@@H]23)n1	232
CC(=O)NNC(=S)Nc1ccccc1	142
CC(=O)CNC(=S)Nc1ccncc1	117
CC(=O)NC(=S)Nc1ccc(N)cc1	36
NC(=O)NC(=S)NCc1ccccc1	6
Cc1ccc(NC(=S)NC(N)=O)cc1	0

**C10H11N7O2S4 (±1.4 kJ/mol)**

isomer	relative enthalpy (kJ/mol)
O=C(Nc1nnsn1)[C@]1(/C=N\c2cnc(SCO)s2)CNCS1	22
O=C(Nc1nnsn1)[C@]1(/C=N/c2cnc(SCO)s2)CNCS1	0